**Conformers (calculated, isolated molecules, atoms numbered as in the SMILES, hydrogens last, machine-learned potential, ±0.1 kcal/mol)**

C#C[C@H](Br)COc1ccccc1

conformer	shape	relative energy (kcal/mol)
1	C2-C3-C5-O6 -65°; C3-C5-O6-C7 179°; C5-O6-C7-C8 -179°	0.00
2	C2-C3-C5-O6 -173°; C3-C5-O6-C7 -179°; C5-O6-C7-C8 178°	0.02
3	C2-C3-C5-O6 -64°; C3-C5-O6-C7 -77°; C5-O6-C7-C8 177°	0.25
4	C2-C3-C5-O6 58°; C3-C5-O6-C7 180°; C5-O6-C7-C8 -179°	1.19

C#C[C@H](Br)CS(C)(=O)=O

conformer	shape	relative energy (kcal/mol)
1	C2-C3-C5-S6 -75°; C3-C5-S6-C7 81°	0.00
2	C2-C3-C5-S6 -161°; C3-C5-S6-C7 -86°	0.43
3	C2-C3-C5-S6 -72°; C3-C5-S6-C7 -165°	1.94
4	C2-C3-C5-S6 -167°; C3-C5-S6-C7 157°	2.73
5	C2-C3-C5-S6 -80°; C3-C5-S6-C7 -76°	2.84

C#C[C@H](Br)C[S@@](C)=O

conformer	shape	relative energy (kcal/mol)
1	C2-C3-C5-S6 -67°; C3-C5-S6-C7 -171°	0.00
2	C2-C3-C5-S6 -147°; C3-C5-S6-C7 -77°	1.50
3	C2-C3-C5-S6 -67°; C3-C5-S6-C7 98°	1.93
4	C2-C3-C5-S6 174°; C3-C5-S6-C7 54°	2.17
5	C2-C3-C5-S6 56°; C3-C5-S6-C7 109°	2.76

C#C[C@H](Br)C[N+](=O)[O-]

conformer	shape	relative energy (kcal/mol)
1	C2-C3-C5-N6 -174°; C3-C5-N6-O7 -137°	0.00
2	C2-C3-C5-N6 -64°; C3-C5-N6-O7 -42°	0.13
3	C2-C3-C5-N6 67°; C3-C5-N6-O7 -67°	3.00

C#CC[C@H](Br)CC(=C)C

conformer	shape	relative energy (kcal/mol)
1	C2-C3-C4-Br5 -174°; C3-C4-C6-C7 -179°; C4-C6-C7-C8 -126°	0.00
2	C2-C3-C4-Br5 67°; C3-C4-C6-C7 -61°; C4-C6-C7-C8 113°	0.34
3	C2-C3-C4-Br5 -66°; C3-C4-C6-C7 -64°; C4-C6-C7-C8 118°	0.76
4	C2-C3-C4-Br5 -173°; C3-C4-C6-C7 -169°; C4-C6-C7-C8 7°	0.94
5	C2-C3-C4-Br5 -173°; C3-C4-C6-C7 58°; C4-C6-C7-C8 -85°	1.00

C#CC[C@H](Br)CC=C

conformer	shape	relative energy (kcal/mol)
1	C2-C3-C4-Br5 -175°; C3-C4-C6-C7 57°; C4-C6-C7-C8 -114°	0.00
2	C2-C3-C4-Br5 -173°; C3-C4-C6-C7 -172°; C4-C6-C7-C8 -120°	0.62
3	C2-C3-C4-Br5 -178°; C3-C4-C6-C7 52°; C4-C6-C7-C8 111°	0.89
4	C2-C3-C4-Br5 68°; C3-C4-C6-C7 -172°; C4-C6-C7-C8 118°	1.19
5	C2-C3-C4-Br5 -66°; C3-C4-C6-C7 56°; C4-C6-C7-C8 -118°	1.33